Computed proton affinities (gas phase, 298.15 K, ±0.5 kcal/mol)

O=CC1=CC1c1cccs1:

{"ion_formed": "[OH+]=CC1=CC1c1cccs1", "atom": "O", "proton_affinity_kcal_per_mol": 195.3}

O=CC1C=C1C(=O)O:

{"ion_formed": "O=CC1C=C1C(O)=[OH+]", "atom": "O", "proton_affinity_kcal_per_mol": 197.8}
{"ion_formed": "O=C(O)C1=CC1C=[OH+]", "atom": "O", "proton_affinity_kcal_per_mol": 194.7}

O=[N+]([O-])C1=CC1CO:

{"ion_formed": "O=[N+]([O-])C1=CC1C[OH2+]", "atom": "O", "proton_affinity_kcal_per_mol": 193.8}